## Reaction energies, calculated (gas phase, 298.15 K, ±3 kJ/mol)

reaction: heat of reaction (kJ/mol), ΔG (kJ/mol)
- CCN1Cc2ccnnc2C(CN)C1 + C = CCN1Cc2ccnnc2C(C)C1 + CN: 23.8, 15.7
- CCN1Cc2ccnnc2C(CN)C1 + C = CC + CN1Cc2ccnnc2C(CN)C1: 15.6, 12.6
- CCN1Cc2ccnnc2C(CN)C1 + ClCl = CCN1Cc2ccnnc2C(Cl)(CN)C1 + Cl: -125.5, -121.2
- CCN1Cc2ccnnc2C(CN)C1 + O[N+](=O)[O-] = CCN1Cc2c([N+](=O)[O-])cnnc2C(CN)C1 + O: -103.5, -96.5